Electron affinities of radicals (computed, gas phase, 298.15 K, ±0.02 eV)

radical: anion, electron affinity (eV)
CCc1nc(C[NH])co1: CCc1nc(C[NH-])co1, 0.829